Calculated enthalpies of isomers of C15H20N2 (isolated molecules, 298.15 K, ±0.3 kcal/mol):

{"isomer": "CN(C)[C@H]1CC[C@H](c2ccc(C#N)cc2)CC1", "delta_h_relative_to_the_lowest_isomer_listed_kcal_per_mol": 0.0}
{"isomer": "CN(C)[C@H]1CC[C@@H](c2ccc(C#N)cc2)CC1", "delta_h_relative_to_the_lowest_isomer_listed_kcal_per_mol": 2.5}